Binding of pairs of molecules, computed (isolated molecules, best geometry found, against the relaxed molecules far apart, machine-learned potential, ±0.1 kcal/mol)

pair: binding energy (kcal/mol) | closest contact
CO[SiH2]O with N#Cc1ccccc1: 5.9 | H···N 2.17 Å
Br[C@@H]1CCO1 with F: 8.4 | O···H 1.69 Å